## Conformers, calculated (gas phase, atoms numbered as in the SMILES, hydrogens last, ±0.1 kcal/mol)

### C/C=C/C(=O)CBr

conformer: shape | relative energy (kcal/mol)
1: C2-C3-C4-O5 -2°; C3-C4-C6-Br7 -63° | 0.00
2: C2-C3-C4-O5 178°; C3-C4-C6-Br7 -75° | 0.17
3: C2-C3-C4-O5 180°; C3-C4-C6-Br7 -180° | 1.65

### C/C=C\C(=O)CBr

1: C2-C3-C4-O5 -12°; C3-C4-C6-Br7 -62° | 0.00
2: C2-C3-C4-O5 12°; C3-C4-C6-Br7 -67° | 0.06
3: C2-C3-C4-O5 170°; C3-C4-C6-Br7 -78° | 2.34
4: C2-C3-C4-O5 175°; C3-C4-C6-Br7 -81° | 2.37
5: C2-C3-C4-O5 162°; C3-C4-C6-Br7 -64° | 2.63

### C/C=C/C(=O)CC(F)F

1: C2-C3-C4-O5 -177°; C3-C4-C6-C7 166°; C4-C6-C7-F8 -73° | 0.00
2: C2-C3-C4-O5 -170°; C3-C4-C6-C7 -103°; C4-C6-C7-F8 68° | 0.30
3: C2-C3-C4-O5 1°; C3-C4-C6-C7 166°; C4-C6-C7-F8 -73° | 0.31
4: C2-C3-C4-O5 2°; C3-C4-C6-C7 69°; C4-C6-C7-F8 -68° | 2.14

### C/C=C\C(=O)CC(F)F

1: C2-C3-C4-O5 -6°; C3-C4-C6-C7 -164°; C4-C6-C7-F8 -169° | 0.00
2: C2-C3-C4-O5 -18°; C3-C4-C6-C7 113°; C4-C6-C7-F8 -68° | 0.35
3: C2-C3-C4-O5 -17°; C3-C4-C6-C7 -66°; C4-C6-C7-F8 70° | 1.81
4: C2-C3-C4-O5 19°; C3-C4-C6-C7 -75°; C4-C6-C7-F8 67° | 1.97

### C/C=C/C(=O)CCC#N

1: C2-C3-C4-O5 180°; C3-C4-C6-C7 180°; C4-C6-C7-C8 -180° | 0.00
2: C2-C3-C4-O5 0°; C3-C4-C6-C7 180°; C4-C6-C7-C8 180° | 0.23
3: C2-C3-C4-O5 178°; C3-C4-C6-C7 -170°; C4-C6-C7-C8 72° | 1.10
4: C2-C3-C4-O5 2°; C3-C4-C6-C7 171°; C4-C6-C7-C8 -72° | 1.18

### C/C=C/C(=O)CCl

1: C2-C3-C4-O5 2°; C3-C4-C6-Cl7 52° | 0.00
2: C2-C3-C4-O5 176°; C3-C4-C6-Cl7 -70° | 0.27
3: C2-C3-C4-O5 179°; C3-C4-C6-Cl7 -180° | 1.23